# Bond lengths and angles, computed (isolated molecules, atoms numbered as in the SMILES, hydrogens last)

## CC(=O)C[C@@H](O)C(F)F

| bond | length (Å) |
| --- | --- |
| C1-C2 | 1.502 |
| C2=O3 | 1.216 |
| C2-C4 | 1.511 |
| C4-C5 | 1.518 |
| C5-O6 | 1.408 |
| C5-C7 | 1.512 |
| C7-F8 | 1.355 |
| C7-F9 | 1.361 |

| angle | value (degrees) |
| --- | --- |
| C1-C2-O3 | 121.8 |
| C1-C2-C4 | 116.7 |
| O3-C2-C4 | 121.5 |
| C2-C4-C5 | 112.0 |
| C4-C5-O6 | 112.3 |
| C4-C5-C7 | 111.6 |
| O6-C5-C7 | 106.0 |
| C5-C7-F8 | 110.9 |
| C5-C7-F9 | 109.2 |
| F8-C7-F9 | 107.0 |

## c1cc2c3c([nH]c2cn1)CCCC3

| bond | length (Å) |
| --- | --- |
| C1:C2 | 1.384 |
| C2:C3 | 1.399 |
| C3:C4 | 1.432 |
| C4:C5 | 1.369 |
| C5:N6 | 1.377 |
| N6:C7 | 1.376 |
| C7:C8 | 1.391 |
| C8:N9 | 1.328 |
| C5-C10 | 1.489 |
| C10-C11 | 1.531 |
| C11-C12 | 1.528 |
| C12-C13 | 1.530 |
| N9:C1 | 1.350 |
| C7:C3 | 1.410 |
| C13-C4 | 1.495 |

| angle | value (degrees) |
| --- | --- |
| C2-C1-N9 | 124.8 |
| C1-C2-C3 | 117.6 |
| C2-C3-C4 | 135.7 |
| C2-C3-C7 | 117.3 |
| C4-C3-C7 | 107.1 |
| C3-C4-C5 | 106.6 |
| C3-C4-C13 | 130.4 |
| C5-C4-C13 | 122.9 |
| C4-C5-N6 | 109.9 |
| C4-C5-C10 | 125.7 |
| N6-C5-C10 | 124.4 |
| C5-N6-C7 | 108.7 |
| N6-C7-C8 | 131.4 |
| N6-C7-C3 | 107.7 |

## phenoxycyclohexane (c1ccc(OC2CCCCC2)cc1)

| bond | length (Å) |
| --- | --- |
| C1:C2 | 1.386 |
| C2:C3 | 1.395 |
| C3:C4 | 1.393 |
| C4-O5 | 1.360 |
| O5-C6 | 1.431 |
| C6-C7 | 1.520 |
| C7-C8 | 1.525 |
| C8-C9 | 1.525 |
| C9-C10 | 1.525 |
| C10-C11 | 1.526 |
| C4:C12 | 1.397 |
| C12:C13 | 1.385 |
| C13:C1 | 1.394 |
| C11-C6 | 1.525 |

| angle | value (degrees) |
| --- | --- |
| C2-C1-C13 | 119.1 |
| C1-C2-C3 | 121.1 |
| C2-C3-C4 | 119.4 |
| C3-C4-O5 | 125.1 |
| C3-C4-C12 | 119.7 |
| O5-C4-C12 | 115.2 |
| C4-O5-C6 | 119.1 |
| O5-C6-C7 | 105.8 |
| O5-C6-C11 | 110.9 |
| C7-C6-C11 | 111.3 |
| C6-C7-C8 | 112.0 |
| C7-C8-C9 | 110.9 |
| C8-C9-C10 | 110.8 |
| C9-C10-C11 | 111.1 |

## CC[C@@]1(N)C[C@@H](C)C[C@@H]1/C=C\[C@]1(C(C)=O)CNC[C@@H](C(=O)O)C1

| bond | length (Å) |
| --- | --- |
| C1-C2 | 1.524 |
| C2-C3 | 1.535 |
| C3-N4 | 1.461 |
| C3-C5 | 1.545 |
| C5-C6 | 1.546 |
| C6-C7 | 1.522 |
| C6-C8 | 1.545 |
| C8-C9 | 1.535 |
| C9-C10 | 1.500 |
| C10=C11 | 1.339 |
| C11-C12 | 1.517 |
| C12-C13 | 1.531 |
| C13-C14 | 1.511 |
| C13=O15 | 1.211 |
| C12-C16 | 1.552 |
| C16-N17 | 1.453 |
| N17-C18 | 1.455 |
| C18-C19 | 1.537 |
| C19-C20 | 1.502 |
| C20=O21 | 1.205 |
| C20-O22 | 1.350 |
| C19-C23 | 1.525 |
| C9-C3 | 1.553 |
| C23-C12 | 1.534 |

| angle | value (degrees) |
| --- | --- |
| C1-C2-C3 | 114.7 |
| C2-C3-N4 | 107.7 |
| C2-C3-C5 | 111.3 |
| C2-C3-C9 | 108.7 |
| N4-C3-C5 | 115.8 |
| N4-C3-C9 | 110.6 |
| C5-C3-C9 | 102.5 |
| C3-C5-C6 | 107.1 |
| C5-C6-C7 | 113.7 |
| C5-C6-C8 | 105.2 |
| C7-C6-C8 | 112.4 |
| C6-C8-C9 | 105.7 |
| C8-C9-C10 | 109.7 |
| C8-C9-C3 | 102.8 |

## CC[C@@]1(N)C[C@@H](C)C[C@H]1/C=C/[C@]1(C(C)=O)CNC[C@H](C(=O)O)C1

| bond | length (Å) |
| --- | --- |
| C1-C2 | 1.523 |
| C2-C3 | 1.530 |
| C3-N4 | 1.468 |
| C3-C5 | 1.528 |
| C5-C6 | 1.536 |
| C6-C7 | 1.521 |
| C6-C8 | 1.549 |
| C8-C9 | 1.545 |
| C9-C10 | 1.497 |
| C10=C11 | 1.334 |
| C11-C12 | 1.512 |
| C12-C13 | 1.536 |
| C13-C14 | 1.511 |
| C13=O15 | 1.212 |
| C12-C16 | 1.544 |
| C16-N17 | 1.453 |
| N17-C18 | 1.454 |
| C18-C19 | 1.540 |
| C19-C20 | 1.504 |
| C20=O21 | 1.204 |
| C20-O22 | 1.351 |
| C19-C23 | 1.524 |
| C9-C3 | 1.548 |
| C23-C12 | 1.527 |

| angle | value (degrees) |
| --- | --- |
| C1-C2-C3 | 114.6 |
| C2-C3-N4 | 113.6 |
| C2-C3-C5 | 112.2 |
| C2-C3-C9 | 114.6 |
| N4-C3-C5 | 107.1 |
| N4-C3-C9 | 106.3 |
| C5-C3-C9 | 102.2 |
| C3-C5-C6 | 105.8 |
| C5-C6-C7 | 112.6 |
| C5-C6-C8 | 104.9 |
| C7-C6-C8 | 113.3 |
| C6-C8-C9 | 106.9 |
| C8-C9-C10 | 110.8 |
| C8-C9-C3 | 103.3 |